## Interaction energies, computed (isolated molecules, molecules kept rigid in the shapes that they have in contact, zero with the same shapes far apart, machine-learned potential, ±0.4 kJ/mol)

### CBCCO and C=C (ethylene), B···C

distance (Å): interaction energy (kJ/mol)
- 2.50: -9
- 2.70: -15
- 2.90: -16
- 3.10: -15
- 3.30: -13
- 3.60: -10
- 3.90: -8
- 4.40: -5
- 4.90: -3
- 5.90: -1
- 6.90: 0
- 8.90: 0

### CC1C=C1 and ClC(Cl)Cl (chloroform), C···Cl

- 3.31: -8
- 3.51: -13
- 3.71: -15
- 3.91: -14
- 4.11: -12
- 4.41: -9
- 4.71: -7
- 5.21: -4
- 5.71: -2
- 6.71: -1
- 7.71: 0
- 9.71: 0